Bonds broken and formed (calculated, gas phase, 298.15 K, bond dissociation enthalpies in kJ/mol, machine-learned potential, ±2 kJ/mol):

CC(C)(C)C(O)C(O)C=O + Br → O=CC(O)Br + CC(C)(C)CO
Broken: C-C in CC(C)(C)C(O)C(O)C=O 284.0, Br-H in Br 364.7
Formed: C-Br in O=CC(O)Br 216.2, C-H in CC(C)(C)CO 400.5
ΔH = 648.7 - 616.7 = 32.0 kJ/mol

COC(O)C(O)C=O + BrBr → Br + O=CC(O)C(O)OCBr
Broken: H-C in COC(O)C(O)C=O 410.8, Br-Br in BrBr 192.5
Formed: H-Br in Br 364.7, C-Br in O=CC(O)C(O)OCBr 289.9
ΔH = 603.3 - 654.6 = -51.3 kJ/mol

COc1ccc(C(O)C(O)C=O)cc1 + CCl → C + COc1ccc(C(O)(Cl)C(O)C=O)cc1
Broken: H-C in COc1ccc(C(O)C(O)C=O)cc1 348.6, C-Cl in CCl 349.7
Formed: H-C in C 438.0, C-Cl in COc1ccc(C(O)(Cl)C(O)C=O)cc1 294.7
ΔH = 698.3 - 732.7 = -34.4 kJ/mol